# Computed torsional energies of COC=C=CBr (gas phase, the rest relaxed at each angle, atoms numbered as in the SMILES, hydrogens last, ±0.1 kcal/mol)

C1-O2-C3-C4 angle (degrees): torsional energy (kcal/mol)
-120: 5.4
-60: 5.4
0: 0.0
60: 5.4
120: 5.4
180: 4.0